Bonds broken and formed (calculated, gas phase, 298.15 K, bond dissociation enthalpies in kJ/mol, ±2 kJ/mol):

CC(O)C(=O)OCS + O → OCS + CC(O)C(=O)O
Broken: C-O in CC(O)C(=O)OCS 357.1, O-H in O 496.4
Formed: C-O in OCS 372.7, O-H in CC(O)C(=O)O 467.1
ΔH = 853.5 - 839.8 = 13.7 kJ/mol

CCC(O)C(=O)OCF + ClCl → O=C(OCF)C(O)CCCl + Cl
Broken: C-H in CCC(O)C(=O)OCF 425.6, Cl-Cl in ClCl 242.0
Formed: C-Cl in O=C(OCF)C(O)CCCl 355.6, H-Cl in Cl 431.1
ΔH = 667.6 - 786.7 = -119.1 kJ/mol

CCC(O)C(=O)OCS + [H][H] → CC(O)C(=O)OCS + C
Broken: C-C in CCC(O)C(=O)OCS 383.3, H-H in [H][H] 435.4
Formed: C-H in CC(O)C(=O)OCS 430.9, C-H in C 438.0
ΔH = 818.7 - 868.9 = -50.2 kJ/mol